Computed reaction enthalpies from bond strengths (isolated molecules, 298.15 K, bond dissociation enthalpies in kJ/mol, machine-learned potential, ±2 kJ/mol):

COc1ccncc1 + C -> COC + c1ccncc1
Broken: O-C in COc1ccncc1 431, C-H in C 438
Formed: O-C in COC 349, C-H in c1ccncc1 468
ΔH = 869 - 817 = 52 kJ/mol